# Deprotonation enthalpies (calculated, isolated molecules, 298.15 K, ±0.5 kcal/mol)

## CP(C)CCO

ion formed: atom | deprotonation enthalpy (kcal/mol)
CP(C)CC[O-]: O | 370.6

## CS(=O)(=O)CC(O)OC(F)(F)F

[CH2-]S(=O)(=O)CC(O)OC(F)(F)F: C | 352.2

## CS(=O)C(O)CC(F)(F)F

CS(=O)C([O-])CC(F)(F)F: O | 343.4
[CH2-]S(=O)C(O)CC(F)(F)F: C | 358.0
CS(=O)[C-](O)CC(F)(F)F: C | 368.2